# Bond strengths (calculated, isolated molecules, 298.15 K, ±0.5 kcal/mol)

## CC(C)(C)c1nc(N)c[nH]1

bond,radicals formed,bond dissociation enthalpy (kcal/mol)
C-H,CC(C)(C)c1nc(N)[c][nH]1 + [H],111.4
C-N,CC(C)(C)c1n[c]c[nH]1 + [NH2],108.5
C-C,C[C](C)C + Nc1c[nH][c]n1,106.9
C-H,[CH2]C(C)(C)c1nc(N)c[nH]1 + [H],102.0
N-H,CC(C)(C)c1nc([NH])c[nH]1 + [H],85.8
N-H,CC(C)(C)C1=NC(N)=C[N]1 + [H],80.5
C-C,[CH3] + C[C](C)c1nc(N)c[nH]1,74.2

## NCCC=Cc1cccc(C2CC2)c1

bond,radicals formed,bond dissociation enthalpy (kcal/mol)
C-C,[CH]=CCCN + [c]1cccc(C2CC2)c1,116.0
C-H,NCCC=Cc1cc[c]c(C2CC2)c1 + [H],112.8
C-H,NCCC=Cc1[c]ccc(C2CC2)c1 + [H],112.4
C-H,NCCC=Cc1c[c]cc(C2CC2)c1 + [H],112.3
C-C,NCCC=Cc1c[c]ccc1 + [CH]1CC1,111.8
C-H,NCCC=Cc1[c]c(C2CC2)ccc1 + [H],110.8
C-H,NCCC=Cc1cccc(C2[CH]C2)c1 + [H],109.2
C-H,NCC[C]=Cc1cccc(C2CC2)c1 + [H],107.2
C-H,NCCC=[C]c1cccc(C2CC2)c1 + [H],103.5
C-C,[CH2]CN + [CH]=Cc1cccc(C2CC2)c1,101.1
N-H,[NH]CCC=Cc1cccc(C2CC2)c1 + [H],100.8
C-H,NCCC=Cc1cccc([C]2CC2)c1 + [H],96.9
C-H,N[CH]CC=Cc1cccc(C2CC2)c1 + [H],91.8
C-N,[NH2] + [CH2]CC=Cc1cccc(C2CC2)c1,85.8
C-H,NC[CH]C=Cc1cccc(C2CC2)c1 + [H],81.5
C-C,[CH2]N + [CH2]C=Cc1cccc(C2CC2)c1,64.0